Computed geometry of COc1nnccc1C, C6H8N2O (isolated molecules, Å, at the energy minimum):

17
COc1nnccc1C
H 2.89 0.15 0.57
N -0.58 -1.45 0.50
H 1.99 2.17 -0.49
O -1.43 0.42 -0.50
H 0.30 2.50 -0.05
C -2.69 -0.26 -0.48
H -3.39 0.42 -0.94
C 0.97 1.81 -0.57
N 0.46 -2.13 1.02
H -2.98 -0.49 0.54
C -0.39 -0.24 0.02
C 0.85 0.44 -0.00
C 1.89 -0.27 0.54
H -2.63 -1.19 -1.04
H 0.67 1.82 -1.62
C 1.65 -1.56 1.04
H 2.44 -2.15 1.47

Rotational constants (GHz): 2.498, 1.694, 1.022